Computed tautomeric equilibria (isolated molecules, 298.15 K, machine-learned potential, ±0.5 kcal/mol)

tautomer A               tautomer B                 ΔH (A to B) (kcal/mol)  ΔG (A to B) (kcal/mol)  B at equilibrium (%)
CC(=O)OC=NCc1ccc(Cl)cc1  C=C(O)OC=NCc1ccc(Cl)cc1    21.5                    22.9                    <1
CCc1ccnc(S(C)(=O)=O)n1   CC=C1C=CN=C(S(C)(=O)=O)N1  14.0                    13.5                    <1
CCc1ccnc(S(C)(=O)=O)n1   CC=C1C=CNC(S(C)(=O)=O)=N1  14.4                    13.9                    <1
CN(C)C(=O)Cc1ccc(Cl)cc1  CN(C)C(O)=Cc1ccc(Cl)cc1    20.2                    21.4                    <1
C#Cc1ccnc(CC)n1          C#CC1=NC(=CC)NC=C1         22.9                    22.3                    <1
C#Cc1ccnc(CC)n1          C#CC1=CC=NC(=CC)N1         22.7                    22.0                    <1
CCCN(C)C(=O)CN(C)C       CCCN(C)C(O)=CN(C)C         19.0                    19.6                    <1
CC(=O)OC1CC(C)CCC1=O     CC(=O)OC1=C(O)CCC(C)C1     9.3                     9.4                     <1
CC(=O)OC1CC(C)CCC1=O     CC(=O)OC1CC(C)CC=C1O       9.8                     9.6                     <1
CC(=O)OC1CC(C)CCC1=O     C=C(O)OC1CC(C)CC=C1O       36.1                    36.6                    <1
CC(=O)OC1CC(C)CCC1=O     C=C(O)OC1=C(O)CCC(C)C1     33.5                    33.7                    <1
N#CC(C#N)NC(=O)c1ccccc1  N#CC(C#N)N=C(O)c1ccccc1    11.9                    12.3                    <1
Cc1cc(Br)cc(CO)n1        C=C1C=C(Br)C=C(CO)N1       23.0                    23.3                    <1